## Geometry, calculated (isolated molecules, Å, at the energy minimum)

### CC(=O)O/C=C\c1cccc(C(N)=O)c1, C11H11NO3

26
CC(=O)O/C=C\c1cccc(C(N)=O)c1 C11H11NO3
O 2.787 0.076 -0.583
H -1.771 -0.791 -3.933
H 0.690 -0.824 -3.822
C 0.748 -0.427 -1.700
N 2.945 -1.052 -2.532
H -2.651 0.675 2.565
C -1.401 -0.126 -0.614
C -1.926 0.479 1.791
C -2.019 -0.369 -1.848
O -1.237 1.361 4.215
C -2.259 0.147 0.540
C -1.272 -0.624 -2.989
H 1.301 1.554 4.648
C 2.237 -0.443 -1.536
C 1.102 1.061 3.704
H 2.496 -1.717 -3.133
H 1.464 0.035 3.738
C 0.116 -0.655 -2.921
H 3.926 -1.174 -2.356
C -0.372 1.046 3.449
C -0.004 -0.156 -0.561
O -0.615 0.596 2.180
H -3.325 0.083 0.361
H 0.523 0.029 0.359
H -3.099 -0.348 -1.909
H 1.616 1.562 2.887

Rotational constants (GHz): 0.909, 0.361, 0.260

### OCC[C@H]1CCC[C@H](B(O)O)C1, C8H17BO3

29
OCC[C@H]1CCC[C@H](B(O)O)C1 C8H17BO3
H -2.030 -2.679 0.105
H -2.788 1.798 -2.403
C 2.855 0.756 0.180
H 0.451 -2.637 -0.222
C 0.666 -0.515 0.127
H 2.687 0.991 -1.758
H 2.602 -1.330 -0.302
H 2.642 1.419 1.014
H 0.533 -0.264 -0.930
H 0.311 1.866 -1.244
C -2.225 -0.599 0.652
O -0.565 1.939 -1.642
H 2.372 -0.935 1.392
C -1.477 0.734 0.502
H -2.289 -0.851 1.716
O 2.386 1.458 -0.976
O -2.821 1.364 -1.548
C -0.026 0.568 0.953
H 0.015 -2.120 1.402
C 2.166 -0.589 0.375
H -1.967 1.463 1.159
B -1.591 1.361 -0.952
C -1.512 -1.735 -0.076
C -0.047 -1.845 0.344
H 3.939 0.632 0.128
H -3.245 -0.499 0.282
H -1.556 -1.555 -1.155
H 0.500 1.521 0.868
H 0.015 0.283 2.010

Rotational constants (GHz): 1.210, 0.748, 0.533

### OCC[C@H]1CCC[C@@H](B(O)O)C1, C8H17BO3

29
OCC[C@H]1CCC[C@@H](B(O)O)C1 C8H17BO3
H -1.217 1.129 2.770
H 1.991 1.120 -2.835
O 1.225 0.035 -4.433
C -0.832 1.839 0.762
C -0.011 -0.341 1.736
H -2.073 0.257 1.512
H -1.584 0.833 -0.987
H -0.427 2.106 -1.336
C 0.173 -0.872 0.314
H -1.640 2.573 0.772
H -0.329 -0.816 -2.421
B -0.273 -1.463 2.815
H 1.353 -1.174 -2.058
C 0.455 0.231 -0.707
H 1.875 -0.666 -4.352
O -0.493 -1.083 4.106
C 1.063 0.632 -3.155
H 1.401 0.711 -0.423
O -0.297 -2.803 2.541
H -0.142 -2.994 1.616
H -0.638 -1.839 4.678
C 0.615 -0.365 -2.103
H 0.079 2.366 1.064
H 0.991 -1.600 0.278
H -0.738 -1.398 -0.000
H 0.922 0.161 2.031
C -0.647 1.289 -0.648
C -1.115 0.726 1.762
H 0.315 1.409 -3.297

Rotational constants (GHz): 1.823, 0.400, 0.340

### C=C[C@H](C#N)N/C=C/P(C)C, C8H13N2P

24
C=C[C@H](C#N)N/C=C/P(C)C C8H13N2P
C -0.698 1.096 0.371
H -2.257 -0.097 -4.975
H 0.387 0.060 -1.835
H 3.083 0.792 3.380
N -1.154 1.081 -0.939
H -2.314 -1.360 -3.623
C -1.131 -1.302 -1.427
H 3.040 0.062 1.764
C -1.959 -0.404 -3.983
C 0.808 -1.158 3.152
C 2.602 0.831 2.403
C -1.176 0.374 -3.242
C -0.706 0.052 -1.849
H 0.821 -0.377 0.285
H 1.380 -1.788 2.469
H 2.797 1.809 1.966
H 1.251 -1.223 4.147
H -1.218 1.811 0.996
H -0.213 -1.533 3.207
P 0.789 0.597 2.608
N -1.489 -2.351 -1.096
H -2.123 1.330 -1.054
C 0.306 0.369 0.885
H -0.829 1.331 -3.610

Rotational constants (GHz): 2.040, 0.413, 0.374